# Geometry (computed, isolated molecules, Å, at the energy minimum)

## CC(C)c1ccc2c(C(F)(F)F)c[nH]c2c1, C12H12F3N

Rotational constants (GHz): 1.273, 0.265, 0.239

28
C12H12F3N
C 0.8879 -3.3792 -0.4213
C 0.0902 -2.3666 -1.2412
C -1.3177 -2.8879 -1.5237
C 0.0549 -1.0139 -0.5671
C -0.5515 -0.8673 0.7010
C -0.6070 0.3474 1.3540
C -0.0399 1.4689 0.7333
C 0.0981 2.8531 1.0829
C -0.3746 3.5059 2.3204
F -0.0803 4.8125 2.3333
F 0.1731 2.9660 3.4210
F -1.7039 3.3982 2.4769
C 0.7545 3.4741 0.0584
N 1.0348 2.5523 -0.9146
C 0.5611 1.3177 -0.5288
C 0.6156 0.0889 -1.1890
H 0.9509 -4.3320 -0.9475
H 0.4099 -3.5603 0.5419
H 1.8991 -3.0213 -0.2319
H 0.5987 -2.2338 -2.1996
H -1.8851 -2.1790 -2.1253
H -1.8639 -3.0523 -0.5944
H -1.2736 -3.8374 -2.0578
H -0.9868 -1.7364 1.1758
H -1.0781 0.4326 2.3231
H 1.0400 4.5055 -0.0454
H 1.5113 2.7510 -1.7732
H 1.0822 -0.0065 -2.1614

## CC(C)c1ccc2c(F)c[nH]c2c1, C11H12FN

Rotational constants (GHz): 2.023, 0.438, 0.390

25
C11H12FN
C 1.6010 1.4839 2.1209
C 1.2505 1.5869 0.6375
C 2.5176 1.6955 -0.2091
C 0.3848 0.4310 0.1901
C 0.8747 -0.8940 0.2660
C 0.1194 -1.9777 -0.1314
C -1.1728 -1.7486 -0.6240
C -2.2278 -2.5703 -1.1110
F -2.1789 -3.9017 -1.2081
C -3.2867 -1.7884 -1.4577
N -2.9351 -0.4743 -1.2050
C -1.6613 -0.4287 -0.6992
C -0.8900 0.6647 -0.2957
H 2.2064 0.5979 2.3145
H 2.1736 2.3553 2.4397
H 0.7027 1.4171 2.7333
H 0.6674 2.4998 0.4911
H 3.1031 2.5665 0.0865
H 3.1441 0.8123 -0.0808
H 2.2758 1.7838 -1.2675
H 1.8716 -1.0627 0.6507
H 0.5108 -2.9827 -0.0628
H -4.2462 -2.0568 -1.8590
H -3.5272 0.3172 -1.3619
H -1.2775 1.6741 -0.3570

## CCc1c[nH]c2cc(-c3ccccc3)ccc12, C16H15N

Rotational constants (GHz): 1.442, 0.218, 0.198

32
C16H15N
C -3.0581 1.1994 -3.4292
C -3.1727 1.9715 -2.1152
C -1.8686 2.0751 -1.3939
C -1.0832 3.1855 -1.2563
N 0.0616 2.8730 -0.5512
C 0.0314 1.5420 -0.2185
C 0.9468 0.7743 0.4983
C 0.6530 -0.5677 0.7102
C 1.5920 -1.4238 1.4674
C 2.9743 -1.2917 1.3052
C 3.8562 -2.0906 2.0231
C 3.3720 -3.0404 2.9161
C 1.9988 -3.1844 3.0836
C 1.1181 -2.3840 2.3662
C -0.5483 -1.1123 0.2032
C -1.4510 -0.3464 -0.5093
C -1.1693 1.0080 -0.7320
H -2.6622 0.1988 -3.2585
H -2.3817 1.7099 -4.1135
H -4.0291 1.1032 -3.9140
H -3.9048 1.4802 -1.4697
H -3.5555 2.9743 -2.3111
H -1.2514 4.1894 -1.6081
H 0.7883 3.5179 -0.3092
H 1.8491 1.2104 0.9068
H 3.3579 -0.5734 0.5932
H 4.9214 -1.9783 1.8762
H 4.0570 -3.6624 3.4741
H 1.6125 -3.9153 3.7801
H 0.0524 -2.4869 2.5191
H -0.7478 -2.1634 0.3594
H -2.3592 -0.7920 -0.8927

## CCc1c[nH]c2cc(C(=O)OC)ccc12, C12H13NO2

Rotational constants (GHz): 1.561, 0.301, 0.258

28
C12H13NO2
C 2.5528 -3.0872 0.8280
C 1.6205 -2.5996 1.9365
C 1.2898 -1.1483 1.8117
C 1.7486 -0.1226 2.5927
N 1.2510 1.0801 2.1418
C 0.4495 0.8490 1.0521
C -0.2750 1.7361 0.2666
C -1.0130 1.2046 -0.7819
C -1.7819 2.1610 -1.6136
O -1.8075 3.3563 -1.4371
O -2.4620 1.5568 -2.6030
C -3.2186 2.4500 -3.4237
C -1.0287 -0.1821 -1.0375
C -0.3042 -1.0544 -0.2495
C 0.4529 -0.5442 0.8148
H 2.7531 -4.1536 0.9254
H 2.1142 -2.9122 -0.1536
H 3.5019 -2.5542 0.8655
H 0.6975 -3.1836 1.9161
H 2.0803 -2.7808 2.9091
H 2.3991 -0.1575 3.4503
H 1.4287 1.9751 2.5543
H -0.2852 2.8030 0.4394
H -2.5638 3.1788 -3.8941
H -3.6965 1.8251 -4.1692
H -3.9610 2.9741 -2.8275
H -1.6183 -0.5531 -1.8612
H -0.3242 -2.1167 -0.4522

## CCc1c[nH]c2cc(C(C)(C)C)ccc12, C14H19N

Rotational constants (GHz): 1.362, 0.328, 0.287

34
C14H19N
C 0.1189 3.6993 2.7648
C 1.0187 2.5262 3.1518
C 0.4770 1.2087 2.7019
C -0.0494 0.2186 3.4838
N -0.4702 -0.8337 2.6952
C -0.2115 -0.5373 1.3801
C -0.4432 -1.2951 0.2292
C -0.0759 -0.7645 -0.9984
C -0.2965 -1.5141 -2.3089
C 1.0436 -1.6979 -3.0298
C -1.2442 -0.7052 -3.2019
C -0.9106 -2.8942 -2.0890
C 0.5182 0.5202 -1.0379
C 0.7476 1.2664 0.1006
C 0.3795 0.7392 1.3466
H 0.5526 4.6467 3.0834
H -0.8620 3.5974 3.2272
H -0.0274 3.7378 1.6860
H 1.1519 2.5091 4.2346
H 2.0113 2.6755 2.7195
H -0.1566 0.1766 4.5545
H -0.8710 -1.6868 3.0326
H -0.8972 -2.2726 0.3066
H 1.7352 -2.2747 -2.4154
H 0.8926 -2.2293 -3.9708
H 1.5116 -0.7408 -3.2553
H -0.8398 0.2820 -3.4217
H -2.2101 -0.5722 -2.7138
H -1.4048 -1.2240 -4.1486
H -1.8908 -2.8271 -1.6158
H -0.2693 -3.5238 -1.4713
H -1.0386 -3.3900 -3.0514
H 0.8033 0.9365 -1.9944
H 1.2074 2.2431 0.0260

## CCc1c[nH]c2cc(C(C)=O)ccc12, C12H13NO

Rotational constants (GHz): 1.626, 0.389, 0.323

27
C12H13NO
C 0.0237 2.3216 2.9758
C 1.1678 1.3290 2.7727
C 0.7372 0.0958 2.0476
C 0.5750 -1.1597 2.5673
N 0.1310 -2.0264 1.5935
C -0.0001 -1.3399 0.4122
C -0.4034 -1.7801 -0.8407
C -0.4336 -0.8504 -1.8739
C -0.8665 -1.3264 -3.2187
C -0.9141 -0.3351 -4.3553
O -1.1752 -2.4891 -3.3999
C -0.0621 0.4916 -1.6436
C 0.3376 0.9225 -0.3925
C 0.3722 0.0015 0.6631
H -0.4179 2.6063 2.0215
H -0.7634 1.8786 3.5846
H 0.3738 3.2262 3.4719
H 1.5870 1.0492 3.7404
H 1.9727 1.8136 2.2152
H 0.7456 -1.5084 3.5720
H -0.0544 -3.0019 1.7228
H -0.6900 -2.8031 -1.0418
H 0.0742 0.0875 -4.5352
H -1.2610 -0.8464 -5.2471
H -1.5865 0.4890 -4.1181
H -0.0887 1.1995 -2.4590
H 0.6191 1.9549 -0.2345